## Bonds broken and formed, calculated (gas phase, 298.15 K, bond dissociation enthalpies in kJ/mol, machine-learned potential, ±2 kJ/mol)

O=CCCO[N+](=O)[O-] + water, O → O=[N+]([O-])OCO + acetaldehyde, CC=O; broken C-C in O=CCCO[N+](=O)[O-] 345.3, O-H in water, O 496.4; formed C-O in O=[N+]([O-])OCO 419.9, C-H in acetaldehyde, CC=O 398.6; ΔH 841.7 - 818.5 = 23.2 kJ/mol

O=[N+]([O-])CCO[N+](=O)[O-] + water, O → O=[N+]([O-])CO + methyl nitrate, CO[N+](=O)[O-]; broken C-C in O=[N+]([O-])CCO[N+](=O)[O-] 368.1, O-H in water, O 496.4; formed C-O in O=[N+]([O-])CO 403.9, C-H in methyl nitrate, CO[N+](=O)[O-] 419.3; ΔH 864.5 - 823.2 = 41.3 kJ/mol

O=[N+]([O-])OCCCCO + ammonia, N → ethanolamine, NCCO + ethyl nitrate, CCO[N+](=O)[O-]; broken C-C in O=[N+]([O-])OCCCCO 379.8, N-H in ammonia, N 448.6; formed C-N in ethanolamine, NCCO 368.7, C-H in ethyl nitrate, CCO[N+](=O)[O-] 430.8; ΔH 828.4 - 799.5 = 28.9 kJ/mol